Calculated dissociation curves (isolated molecules, molecules kept rigid in the shapes that they have in contact, zero with the same shapes far apart, ±0.1 kcal/mol):

NCP and acetaldehyde, CC=O, N···C

distance (Å): interaction energy (kcal/mol)
- 2.56: -2.4
- 2.76: -4.3
- 2.96: -4.7
- 3.16: -4.4
- 3.36: -3.9
- 3.66: -3.0
- 3.96: -2.3
- 4.46: -1.4
- 4.96: -0.9
- 5.96: -0.4
- 6.96: -0.2
- 8.96: -0.1

pyridine, c1ccncc1 and ethylene oxide, C1CO1, N···C

- 2.98: -1.7
- 3.18: -3.9
- 3.38: -4.4
- 3.58: -4.1
- 3.78: -3.6
- 4.08: -2.7
- 4.38: -2.0
- 4.88: -1.2
- 5.38: -0.8
- 6.38: -0.3
- 7.38: -0.2
- 9.38: -0.1